# Computed bonds broken and formed (isolated molecules, 298.15 K, bond dissociation enthalpies in kcal/mol, ±0.5 kcal/mol)

CSC1CCCC(C(N)=O)C1 + hydrogen sulfide, S -> NS + CSC1CCCC(C=O)C1; broken N-C in CSC1CCCC(C(N)=O)C1 98.2, S-H in hydrogen sulfide, S 90.9; formed N-S in NS 66.6, C-H in CSC1CCCC(C=O)C1 89.2; ΔH 189.1 - 155.8 = 33.3 kcal/mol

OCCCCCO + ammonia, N -> NCCCCCO + water, O; broken C-O in OCCCCCO 94.8, N-H in ammonia, N 107.2; formed C-N in NCCCCCO 86.9, O-H in water, O 118.6; ΔH 202.0 - 205.5 = -3.5 kcal/mol

CC(CCC#N)C(=O)O + bromine, BrBr -> CC(Br)C(=O)O + N#CCCBr; broken C-C in CC(CCC#N)C(=O)O 83.8, Br-Br in bromine, BrBr 46.0; formed C-Br in CC(Br)C(=O)O 60.7, C-Br in N#CCCBr 70.2; ΔH 129.8 - 130.9 = -1.1 kcal/mol